Computed enthalpies of homolysis of CC#CCC(N)(C#N)Cc1ccccc1 (isolated molecules, 298.15 K, machine-learned potential, ±0.6 kcal/mol)

bond: radicals formed | enthalpy of homolysis (kcal/mol)
C-C: [CH3] + [C]#CCC(N)(C#N)Cc1ccccc1 | 126.4
C-C: [C]#CC + [CH2]C(N)(C#N)Cc1ccccc1 | 126.3
C-H: CC#CCC(N)(C#N)Cc1[c]cccc1 + [H] | 112.9
C-H: CC#CCC(N)(C#N)Cc1cc[c]cc1 + [H] | 112.9
C-H: CC#CCC(N)(C#N)Cc1c[c]ccc1 + [H] | 112.7
C-C: CC#CC[C](N)Cc1ccccc1 + [C]#N | 112.1
C-C: [CH2]C(N)(C#N)CC#CC + [c]1ccccc1 | 105.7
N-H: CC#CCC([NH])(C#N)Cc1ccccc1 + [H] | 103.8
C-H: CC#CCC(N)(C#N)[CH]c1ccccc1 + [H] | 93.2
C-H: [CH2]C#CCC(N)(C#N)Cc1ccccc1 + [H] | 91.4
C-H: CC#C[CH]C(N)(C#N)Cc1ccccc1 + [H] | 90.5
C-N: CC#CC[C](C#N)Cc1ccccc1 + [NH2] | 79.8
C-C: CC#CC[C](N)C#N + [CH2]c1ccccc1 | 64.0
C-C: [CH2]C#CC + N#C[C](N)Cc1ccccc1 | 63.6